Computed geometry of Nc1cncnc1, C4H5N3 (gas phase, Å, at the energy minimum)

Rotational constants (GHz): 6.026, 2.745, 1.889

12
Nc1cncnc1 C4H5N3
C -1.17 -0.24 -1.67
H -0.96 -1.41 1.35
C -0.72 -0.81 0.48
C 0.53 0.84 -0.64
H -1.77 -0.39 -2.55
H 1.09 -0.44 2.32
H 1.97 0.73 1.53
N -0.20 0.67 -1.74
N 1.05 0.34 1.69
C 0.32 0.11 0.53
N -1.47 -0.99 -0.61
H 1.32 1.58 -0.69